Geometry (computed, gas phase, Å, at the energy minimum):

CC(=O)c1c(NN)cc(C)c(C(=O)Nc2ccsn2)c1C(F)(F)F, C14H13F3N4O2S

Rotational constants (GHz): 0.433, 0.130, 0.110

37
C14H13F3N4O2S
H -1.2613 -2.1468 -2.0737
C 2.0292 -0.0261 -3.3083
N 1.3152 -0.1683 -2.1206
C -1.9723 -1.1617 0.9785
N -3.1774 -1.4379 3.4399
C 0.1575 1.0586 3.1616
H 1.8508 -0.5280 -1.3478
H -2.6924 -2.5072 -1.1019
H 2.2381 0.6892 2.6555
H 1.5712 -0.2511 3.9815
C -1.4817 -0.4666 2.0843
H -1.9320 0.1156 3.9548
C 1.1155 1.7434 0.4021
C 0.0696 0.6743 0.6229
C 0.0231 0.2193 -1.8933
N 3.2862 -0.4219 -3.2884
H -2.7685 -1.8729 1.1344
H 1.9480 1.4611 4.2421
C 1.5823 0.7385 3.5186
N -1.9774 -0.6991 3.3616
F 2.3576 1.2247 0.3218
C 2.5386 0.4763 -5.4629
H 0.5335 0.8580 -4.6814
H -3.9719 -0.8127 3.5125
H -3.1388 -2.0021 4.2757
H -2.6207 -1.0432 -2.0985
O -0.5622 1.6664 3.9287
H 2.4977 0.8049 -6.4880
C -2.0458 -1.7087 -1.4572
C -1.4685 -0.9501 -0.2950
S 3.9468 -0.1710 -4.7710
C -0.4162 0.4392 1.9135
C -0.4430 -0.0125 -0.4822
O -0.7136 0.6548 -2.7550
C 1.5364 0.5011 -4.5335
F 1.1390 2.6397 1.3934
F 0.9076 2.4227 -0.7246

C[Si](C)(C)[C@@H](CO)C(=O)O, C6H14O3Si

Rotational constants (GHz): 1.322, 1.024, 0.765

24
C6H14O3Si
O -0.2884 2.6858 -0.6210
Si 0.5768 -0.4724 -0.3913
H 1.0787 -2.8789 -0.4883
H 2.7573 -0.4955 0.7543
C 1.8028 0.0043 0.9275
O -1.3977 -0.4902 2.0608
C -2.0132 -0.2112 0.8172
H -1.5126 0.5765 -1.1401
H -0.2158 -2.5559 0.6702
H -0.0987 3.5282 -0.1879
H -2.3123 -1.1695 0.3972
O -0.8843 2.2458 1.4875
C 1.2430 -0.0253 -2.0755
H 1.4391 -0.2817 1.9138
H -0.5559 -2.5758 -1.0668
H 0.5473 -0.3133 -2.8652
H -1.1923 0.3691 2.4452
C -1.0625 0.4972 -0.1468
C -0.7649 1.8692 0.3425
H 1.4128 1.0486 -2.1553
H 1.9895 1.0793 0.9327
H 2.1900 -0.5333 -2.2645
C 0.1773 -2.2900 -0.3107
H -2.9158 0.3888 0.9644

FC(F)C1C=CCC=C1, C7H8F2

Rotational constants (GHz): 3.257, 1.155, 0.901

17
C7H8F2
C 1.5201 0.6552 0.5197
C -0.8277 0.7053 1.3517
C -1.1479 -0.2858 0.5204
H -1.5904 1.1105 2.0049
H 2.5383 1.0234 0.5413
F -1.8844 -1.4019 -1.9726
F 0.1717 -1.4357 -2.7026
H 1.9676 -0.7579 -0.9588
H -0.7738 0.2370 -2.1816
H -2.1595 -0.6690 0.5028
H -0.1267 -2.0011 -0.2374
H 0.9058 1.2067 2.4832
C -0.1697 -0.9219 -0.4240
C 0.5431 1.2954 1.4543
C -0.6727 -0.7959 -1.8493
H 0.4980 2.3719 1.2619
C 1.2081 -0.3362 -0.3140

CC#C/C=N\C(=O)C[C@@H]1CO1, C8H9NO2

Rotational constants (GHz): 1.332, 0.778, 0.567

20
C8H9NO2
C 0.8598 -1.4679 -0.5553
C 0.7453 -0.4033 -1.6187
C 1.8016 0.6491 -1.4698
H 0.5876 1.9580 -0.1921
O 1.7524 -1.5245 0.2536
H -1.0414 1.2558 2.8966
H -1.9548 -3.1046 -0.0213
H 0.8037 -0.8851 -2.5967
H -0.2453 0.0518 -1.5527
H 2.8266 0.3177 -1.5774
H -2.3945 1.7215 1.8614
H 2.3794 2.3700 -0.2216
C -1.7150 -0.2468 1.5940
N -0.1362 -2.4632 -0.6377
C 1.5505 1.8449 -0.6762
C -1.2049 -2.3239 0.0458
H -2.6673 0.6526 3.2388
C -1.4921 -1.2049 0.8916
C -1.9683 0.9077 2.4453
O 1.5130 1.8950 -2.1076

C#C[C@@H](C)C[Si](C)(C)[C@@]12CC[C@@H]1CN(C(=O)OC)CS2, C15H25NO2SSi

Rotational constants (GHz): 0.637, 0.144, 0.139

45
C15H25NO2SSi
S 0.6265 -1.2183 -0.9702
C -4.3101 -1.8147 2.0414
C -1.0957 0.7996 -1.6130
H 2.5239 -0.6917 0.4231
H -1.6922 -1.9953 1.2883
O 3.4107 1.1789 -3.3834
H 4.9372 -0.5889 -4.4921
C -3.2231 -0.8692 2.3157
C 4.0264 -1.1648 -4.3541
H 0.5677 0.9308 -3.0252
H -3.4868 -1.0536 4.4609
C 0.6370 -0.1646 2.4510
C 3.2689 0.2248 -2.6511
H -0.1861 2.5186 -2.7802
H 2.6123 1.6751 0.1585
C 0.7773 1.6034 -0.9573
H 0.2961 -0.1795 3.4865
H 1.4557 0.5551 2.3873
C -0.0975 0.3941 -0.4824
H 2.9300 -1.7506 -0.9408
N 2.8432 0.2930 -1.3543
C -2.6821 -1.0889 3.7293
H -2.5981 -0.9206 0.2573
H 0.4450 2.4838 -0.3993
H -2.2405 2.2839 1.0981
H 3.2724 -0.8133 -5.0531
C -2.1269 -0.9930 1.2428
H 4.2157 -2.2228 -4.4958
H -1.8590 1.4794 -1.2302
H -5.9603 -3.3091 1.6090
H -1.9517 -0.3222 3.9857
C -5.1861 -2.6121 1.8127
Si -0.7502 0.2904 1.2805
H -3.6499 0.1364 2.2651
H -2.1978 -2.0625 3.7994
H 1.0317 -1.1542 2.2171
C 2.2919 1.5504 -0.8792
H 2.7258 2.3518 -1.4719
H -1.8764 1.9150 2.7807
O 3.5549 -1.0413 -3.0103
C -1.4507 1.9565 1.7763
H -0.6766 2.7256 1.7839
C 0.0460 1.5650 -2.3117
C 2.3778 -0.8677 -0.6416
H -1.5766 -0.0132 -2.1535

C#C[C@@H](C)C[Si](C)(C)[C@@]12CC[C@H]1CN(C(=O)OC)CS2, C15H25NO2SSi

Rotational constants (GHz): 0.315, 0.308, 0.202

45
C15H25NO2SSi
C -0.2757 -1.1572 0.1413
C -1.7729 0.7670 -1.9461
H 0.4583 2.4332 -2.6344
H 2.0784 3.3671 1.5992
O -1.3975 0.1023 -2.8897
C 1.1557 2.3747 -0.5762
H -0.7263 -4.0056 3.6635
H -1.2471 -0.8147 0.5093
C 2.2648 2.3628 1.2190
H -3.4238 -1.2644 -2.0016
C -1.4607 2.4954 -0.2079
H 3.1647 1.4812 -0.5852
C -1.2884 -3.3035 -0.7124
H -1.1479 -2.9455 -1.7321
H 0.0529 -0.2035 3.2682
H 3.5851 -0.3630 0.8098
H 2.8176 -1.9403 0.6996
H -1.2387 -4.3912 -0.7056
N -0.9881 1.6612 -1.2913
H -3.9690 -0.0125 -3.1302
S -0.7052 2.1280 1.4329
C -0.5764 -3.6356 2.6798
C 2.7292 -0.8954 0.3933
C -3.8511 -0.2682 -2.0808
C 1.0465 -0.4169 2.8745
H 2.8040 -0.8640 -0.6951
C -0.3944 -3.2031 1.5685
H -0.2308 -0.8932 -0.9185
C -0.2231 -2.6944 0.2042
H -2.5262 2.3503 -0.0846
H 3.2262 3.2583 -0.6349
C 0.4048 1.7974 -1.7467
H 0.7690 0.8091 -2.0241
H 0.8290 3.4099 -0.4347
H -1.2724 3.5402 -0.4474
H -2.2805 -3.0050 -0.3735
C 0.9388 1.6705 0.7723
H 0.7570 -3.0266 -0.1497
C 2.6641 2.3971 -0.2823
Si 1.0944 -0.2171 1.0176
H 2.9109 1.8238 1.9099
H -4.8026 -0.2177 -1.5638
H 1.7564 0.2597 3.3542
O -3.0131 0.6867 -1.4240
H 1.3043 -1.4371 3.1557